Isomers of C10H12N4O, calculated (isolated molecules, 298.15 K, from a machine-learned potential, ±1 kJ/mol)

isomer	ΔH relative to the lowest isomer listed (kJ/mol)
C#Cc1cn([C@H](C#C)[C@@H](O)N(C)C)nn1	0.9
C#Cc1cn([C@H](C#C)[C@H](O)N(C)C)nn1	0.0